# Conformers of C[C@H](NS(=O)(=O)[C@H]1CCCN1)Oc1ncnn1/C=N/O (computed, gas phase, atoms numbered as in the SMILES, hydrogens last, from a machine-learned potential, ±0.004 eV)

conformer	shape	energy above the lowest (eV)
1	C1-C2-N3-S4 -54°; C2-N3-S4-O5 178°; N3-S4-C7-C8 -165°; C1-C2-O12-C13 -80°; C2-O12-C13-N14 -2°; hydrogen bond N11-H···N19 2.28 Å	0.000
2	C1-C2-N3-S4 98°; C2-N3-S4-O5 -146°; N3-S4-C7-C8 74°; C1-C2-O12-C13 -163°; C2-O12-C13-N14 12°	0.098
3	C1-C2-N3-S4 98°; C2-N3-S4-O5 -14°; N3-S4-C7-C8 68°; C1-C2-O12-C13 -162°; C2-O12-C13-N14 9°	0.129
4	C1-C2-N3-S4 154°; C2-N3-S4-O5 -177°; N3-S4-C7-C8 166°; C1-C2-O12-C13 -95°; C2-O12-C13-N14 20°	0.130
5	C1-C2-N3-S4 169°; C2-N3-S4-O5 15°; N3-S4-C7-C8 -173°; C1-C2-O12-C13 -99°; C2-O12-C13-N14 21°	0.167